# Tautomers (calculated, isolated molecules, 298.15 K, machine-learned potential, ±2 kJ/mol)

tautomer A,tautomer B,ΔH (A to B) (kJ/mol),ΔG (A to B) (kJ/mol),B at equilibrium (%)
CC(C)CC(=O)C=CCCO,CC(C)CC(=O)CC=CCO,10,5,13
CC(C)CC(=O)C=CCCO,CC(C)C=C(O)CC=CCO,58,52,<1
CC(C)CC(=O)C=CCCO,CC(C)CC(O)=CC=CCO,39,34,<1
CC(C)CC(=O)C=CCCO,CC(C)C=C(O)C=CCCO,37,33,<1
CC(C)CC(=O)C=CCF,CC(C)C=C(O)C=CCF,38,37,<1
CC(C)CC(=O)C=Cc1ccc(C#N)cc1,CC(C)C=C(O)C=Cc1ccc(C#N)cc1,39,39,<1